Reaction enthalpies from bond strengths (computed, isolated molecules, 298.15 K, bond dissociation enthalpies in kcal/mol, from a machine-learned potential, ±0.5 kcal/mol)

CN(C)C(=O)CCCl + bromine, BrBr → CN(C)C(=O)CBr + ClCBr: ΔH 2.0 kcal/mol
  broken: C-C in CN(C)C(=O)CCCl 86.1, Br-Br in bromine, BrBr 46.0
  formed: C-Br in CN(C)C(=O)CBr 65.5, C-Br in ClCBr 64.6

CN(C)C(=O)CCO + ammonia, N → methylamine, CN + CNC(=O)CCO: ΔH 4.7 kcal/mol
  broken: C-N in CN(C)C(=O)CCO 89.5, N-H in ammonia, N 107.2
  formed: C-N in methylamine, CN 84.2, N-H in CNC(=O)CCO 107.8

CN(C)C(=O)COc1ccccc1 + hydrogen chloride, Cl → chlorobenzene, Clc1ccccc1 + CN(C)C(=O)CO: ΔH -1.3 kcal/mol
  broken: C-O in CN(C)C(=O)COc1ccccc1 102.2, Cl-H in hydrogen chloride, Cl 103.0
  formed: C-Cl in chlorobenzene, Clc1ccccc1 96.9, O-H in CN(C)C(=O)CO 109.6

CN(C)C(=O)C[Si](C)(C)C + hydrogen, [H][H] → methane, C + CNC(=O)C[Si](C)(C)C: ΔH -19.9 kcal/mol
  broken: C-N in CN(C)C(=O)C[Si](C)(C)C 86.9, H-H in hydrogen, [H][H] 104.1
  formed: C-H in methane, C 104.7, N-H in CNC(=O)C[Si](C)(C)C 106.2

CN(C)C(=O)Cc1ccc(C#N)cc1 + methane, C → CCC(=O)N(C)C + benzonitrile, N#Cc1ccccc1: ΔH 5.1 kcal/mol
  broken: C-C in CN(C)C(=O)Cc1ccc(C#N)cc1 100.5, C-H in methane, C 104.7
  formed: C-C in CCC(=O)N(C)C 86.9, C-H in benzonitrile, N#Cc1ccccc1 113.2